Calculated positions (Å) and forces (eV/Å, ±0.009), one bond to hydrogen stretched or pressed. Atoms in the order of the SMILES, hydrogens last

molecule,bond,relaxed length (Å),length (Å),"force on H, away from its neighbour (eV/Å)",energy above the relaxed shape (eV)
NC/C(C[SiH3])=N\O,C4–H12,1.090,1.003,3.753,0.152

## NC/C(C[SiH3])=N\O

17
positions, forces
N -0.903 0.133 -1.914 -0.032 0.034 0.016
C 0.441 0.226 -1.352 0.011 -0.054 0.002
C 0.630 -0.470 -0.023 -0.013 0.030 -0.070
C 0.821 0.336 1.221 -1.025 2.128 -2.668
Si -0.747 1.225 1.759 -0.011 0.043 -0.042
N 0.603 -1.743 0.119 -0.010 0.057 0.025
O 0.384 -2.382 -1.123 0.001 -0.011 -0.007
H -1.165 -0.841 -1.987 0.001 -0.010 0.001
H -1.573 0.580 -1.301 0.021 -0.017 -0.015
H 0.695 1.279 -1.238 0.000 0.024 -0.002
H 1.139 -0.206 -2.068 -0.004 -0.001 -0.003
H 1.120 -0.261 1.969 1.113 -2.240 2.798
H 1.598 1.087 1.055 -0.047 0.023 -0.039
H -0.456 2.082 2.924 -0.006 0.001 0.007
H -1.788 0.242 2.111 0.004 -0.006 -0.001
H -1.250 2.076 0.659 -0.005 -0.002 0.004
H 0.423 -3.309 -0.878 0.002 0.004 -0.004